## Heats of reaction, computed (isolated molecules, 298.15 K, from a machine-learned potential, ±3 kJ/mol)

reaction,reaction enthalpy (kJ/mol),Gibbs energy of reaction (kJ/mol)
COC(=O)C1CC(S(N)(=O)=O)NC1Br ⇌ COC(=O)C1=CNC(S(N)(=O)=O)C1 + Br,55.4,8.9
COC(=O)C1CC(S(N)(=O)=O)NC1Br + O ⇌ CO + NS(=O)(=O)C1CC(C(=O)O)C(Br)N1,24.2,20.8
COC(=O)C1CC(S(N)(=O)=O)NC1Br + ClCl ⇌ COC(=O)C1(Cl)CC(S(N)(=O)=O)NC1Br + Cl,-99.0,-95.1
COC(=O)C1CC(S(N)(=O)=O)NC1Br + Cl ⇌ COC(=O)C1CC(S(N)(=O)=O)NC1Cl + Br,18.9,20.0